Calculated enthalpies of homolysis (gas phase, 298.15 K, ±0.5 kcal/mol)

**CS(=O)(=O)CC=CCCc1ccccc1**

bond: radicals formed | enthalpy of homolysis (kcal/mol)
C-H: CS(=O)(=O)CC=CCCc1cc[c]cc1 + hydrogen atom ([H]) | 113.1
C-H: CS(=O)(=O)CC=CCCc1c[c]ccc1 + hydrogen atom ([H]) | 112.6
C-H: CS(=O)(=O)CC=CCCc1[c]cccc1 + hydrogen atom ([H]) | 112.5
C-H: CS(=O)(=O)C[C]=CCCc1ccccc1 + hydrogen atom ([H]) | 110.1
C-H: CS(=O)(=O)CC=[C]CCc1ccccc1 + hydrogen atom ([H]) | 108.7
C-C: [CH2]S(C)(=O)=O + [CH]=CCCc1ccccc1 | 107.4
C-C: [CH2]CC=CCS(C)(=O)=O + phenyl radical ([c]1ccccc1) | 105.3
C-C: [CH]=CCS(C)(=O)=O + [CH2]Cc1ccccc1 | 104.6
C-H: [CH2]S(=O)(=O)CC=CCCc1ccccc1 + hydrogen atom ([H]) | 104.5
C-H: CS(=O)(=O)CC=CC[CH]c1ccccc1 + hydrogen atom ([H]) | 88.7
C-H: CS(=O)(=O)[CH]C=CCCc1ccccc1 + hydrogen atom ([H]) | 87.8
C-H: CS(=O)(=O)CC=C[CH]Cc1ccccc1 + hydrogen atom ([H]) | 86.1
C-S: methyl radical ([CH3]) + O=[S](=O)CC=CCCc1ccccc1 | 72.9
C-C: [CH2]C=CCS(C)(=O)=O + benzyl radical ([CH2]c1ccccc1) | 65.0
C-S: C[S](=O)=O + [CH2]C=CCCc1ccccc1 | 60.8

**CS(=O)(=O)CC=CCCl**

C-H: CS(=O)(=O)C[C]=CCCl + hydrogen atom ([H]) | 110.6
C-H: CS(=O)(=O)CC=[C]CCl + hydrogen atom ([H]) | 109.7
C-C: [CH2]S(C)(=O)=O + [CH]=CCCl | 105.5
C-H: [CH2]S(=O)(=O)CC=CCCl + hydrogen atom ([H]) | 104.6
C-C: [CH]=CCS(C)(=O)=O + [CH2]Cl | 100.0
C-H: CS(=O)(=O)[CH]C=CCCl + hydrogen atom ([H]) | 88.0
C-H: CS(=O)(=O)CC=C[CH]Cl + hydrogen atom ([H]) | 84.3
C-S: methyl radical ([CH3]) + O=[S](=O)CC=CCCl | 72.9
C-Cl: [CH2]C=CCS(C)(=O)=O + chlorine atom ([Cl]) | 69.1
C-S: C[S](=O)=O + [CH2]C=CCCl | 57.8

**CS(=O)(=O)CC=CCP(=O)(O)O**

O-P: CS(=O)(=O)CC=CC[P](=O)O + hydroxyl radical ([OH]) | 122.5
O-H: CS(=O)(=O)CC=CCP([O])(=O)O + hydrogen atom ([H]) | 118.3
C-C: [CH2]S(C)(=O)=O + [CH]=CCP(=O)(O)O | 112.3
C-H: CS(=O)(=O)C[C]=CCP(=O)(O)O + hydrogen atom ([H]) | 110.1
C-C: [CH]=CCS(C)(=O)=O + [CH2]P(=O)(O)O | 108.7
C-H: CS(=O)(=O)CC=[C]CP(=O)(O)O + hydrogen atom ([H]) | 107.4
C-H: [CH2]S(=O)(=O)CC=CCP(=O)(O)O + hydrogen atom ([H]) | 104.8
C-H: CS(=O)(=O)CC=C[CH]P(=O)(O)O + hydrogen atom ([H]) | 93.2
C-H: CS(=O)(=O)[CH]C=CCP(=O)(O)O + hydrogen atom ([H]) | 93.1
C-P: [CH2]C=CCS(C)(=O)=O + O=[P](O)O | 83.9
C-S: methyl radical ([CH3]) + O=[S](=O)CC=CCP(=O)(O)O | 75.3
C-S: C[S](=O)=O + [CH2]C=CCP(=O)(O)O | 64.4

**CS(=O)(=O)CC=CC[N+](=O)[O-]**

C-H: CS(=O)(=O)CC=[C]C[N+](=O)[O-] + hydrogen atom ([H]) | 111.0
C-H: CS(=O)(=O)C[C]=CC[N+](=O)[O-] + hydrogen atom ([H]) | 110.1
C-C: [CH2]S(C)(=O)=O + [CH]=CC[N+](=O)[O-] | 104.9
C-H: [CH2]S(=O)(=O)CC=CC[N+](=O)[O-] + hydrogen atom ([H]) | 103.7
C-C: [CH]=CCS(C)(=O)=O + [CH2][N+](=O)[O-] | 100.7
C-H: CS(=O)(=O)[CH]C=CC[N+](=O)[O-] + hydrogen atom ([H]) | 89.6
C-H: CS(=O)(=O)CC=C[CH][N+](=O)[O-] + hydrogen atom ([H]) | 84.0
C-S: methyl radical ([CH3]) + O=[N+]([O-])CC=CC[S](=O)=O | 72.8
C-S: C[S](=O)=O + [CH2]C=CC[N+](=O)[O-] | 57.4
C-N: [CH2]C=CCS(C)(=O)=O + O=[N+][O-] | 44.9